Computed bonds broken and formed (isolated molecules, 298.15 K, bond dissociation enthalpies in kJ/mol, ±2 kJ/mol)

ClN1CCOC(C2CC2)C1 + CCl -> CC1CC1 + ClC1CN(Cl)CCO1; broken C-C in ClN1CCOC(C2CC2)C1 404.7, C-Cl in CCl 349.7; formed C-C in CC1CC1 412.3, C-Cl in ClC1CN(Cl)CCO1 349.1; ΔH 754.4 - 761.4 = -7.0 kJ/mol